Computed isomers (isolated molecules, 298.15 K, ±1 kJ/mol)

C11H25NOSi:

isomer: ΔH relative to the lowest isomer listed (kJ/mol)
CN[C@@H]1CCC[C@H]1CCO[Si](C)(C)C: 0
CN[C@@H]1CCC[C@@H]1CCO[Si](C)(C)C: 6

C8H16N2:

N[C@@H]1CC[C@@H]2NCC[C@@H]2C1: 0
N[C@@H]1CC[C@H]2NCC[C@H]2C1: 2
N[C@@H]1CC[C@H]2NCC[C@@H]2C1: 2
N[C@@H]1CC[C@@H]2NCC[C@H]2C1: 5

C18H23FN2O2S:

CCn1c(N)cc(CF)c1[C@@H](C=O)C[C@@H](O)c1cccc(SC)c1: 0
CCn1c(N)cc(CF)c1[C@@H](C=O)C[C@H](O)c1cccc(SC)c1: 6